Geometry, computed (isolated molecules, Å, at the energy minimum):

17
C4H8O4S
O 0.944 0.267 -0.024
H 1.031 -1.083 -1.533
H 0.131 -1.925 1.373
H -1.211 -3.054 1.024
H -0.074 0.286 -1.848
O -1.987 -0.506 0.168
C 0.364 1.482 0.319
S -1.092 -1.368 -0.552
H -0.200 3.749 1.062
C 0.319 -0.392 -1.086
H 0.301 -3.160 0.077
H -0.700 1.470 0.513
H 2.211 2.500 0.266
O 0.743 3.774 0.878
C 1.151 2.545 0.460
C -0.379 -2.495 0.602
O -1.550 -2.090 -1.701

Structure: CS(=O)(=O)CO/C=C/O